**Star of single atoms of O and P, P8O13, computed**

Start (Å):
O (-0.02, 6.34, -0.00); P (-0.64, 4.70, -0.11); P (-1.15, 2.89, 0.05); O (-1.74, 1.20, 0.04); O (-2.30, -0.71, -0.00); P (-2.91, -2.37, -0.02); O (-3.44, -4.25, -0.01); O (-1.64, -3.77, 0.02); P (-0.22, -2.69, 0.03); P (1.23, -1.43, -0.08); O (2.84, -0.42, -0.02); O (4.46, 0.71, 0.09); O (5.84, 1.81, -0.01); O (2.93, 2.02, -0.10); O (0.81, 2.09, 0.05); O (-2.76, 2.01, 0.02); P (-4.71, 2.00, -0.04); P (-4.26, 0.63, -0.06); O (1.72, -3.69, 0.01); O (3.28, -4.81, -0.07); P (2.85, -2.36, 0.04)

Relaxed: P4O5, P2O5, O2 (oxygen), P2 and O
Energy released: 1134 kcal/mol, ±2%

Heated to 2200 K, 1.5 ps at each temperature: P6O10, O2 (oxygen), P2 and O

---

**Tree of single atoms of B and N, B8N4**

Start (Å):
B -0.03 -0.03 0.02
B 0.09 1.62 0.02
B -0.05 3.16 -0.01
B -0.01 4.84 -0.04
B -0.02 6.35 -0.02
B -0.09 7.98 -0.01
N -3.33 3.39 -0.10
N -1.76 2.93 -0.00
N 1.65 2.88 -0.03
N 3.46 3.40 0.04
B -2.38 6.34 -0.02
B 2.34 6.44 0.02

Relaxed: B8 and 2 N2
Energy released: 21.3 eV, ±2%